## Conformers of COC(=O)[C@H]1C[C@@H]1S, calculated (gas phase, atoms numbered as in the SMILES, hydrogens last, ±0.004 eV)

| conformer | shape | energy above the lowest (eV) |
| --- | --- | --- |
| 1 | C1-O2-C3-O4 0°; O2-C3-C5-C6 148°; C6-C7-S8-H16 -145° | 0.000 |
| 2 | C1-O2-C3-O4 0°; O2-C3-C5-C6 147°; C6-C7-S8-H16 74° | 0.011 |
| 3 | C1-O2-C3-O4 -1°; O2-C3-C5-C6 148°; C6-C7-S8-H16 -24° | 0.092 |

16
COC(=O)[C@H]1C[C@@H]1S conformer 1, 0.000 eV
C 1.35 2.11 -1.57
O 1.31 0.95 -0.72
C 0.10 0.65 -0.25
O -0.90 1.29 -0.50
C 0.13 -0.55 0.62
C -0.86 -0.59 1.75
C -1.10 -1.44 0.55
S -0.92 -3.19 0.75
H 2.39 2.24 -1.84
H 0.74 1.95 -2.45
H 0.98 2.98 -1.03
H 1.08 -1.03 0.75
H -0.53 -1.08 2.66
H -1.49 0.27 1.87
H -1.87 -1.10 -0.12
H -0.42 -3.45 -0.47

16
COC(=O)[C@H]1C[C@@H]1S conformer 2, 0.011 eV
C 1.39 0.35 2.69
O 0.24 0.22 1.85
C 0.51 0.19 0.54
O 1.62 0.26 0.09
C -0.73 0.05 -0.27
C -0.74 0.73 -1.61
C -0.59 -0.75 -1.54
S -1.97 -1.81 -1.94
H 2.05 -0.50 2.55
H 1.01 0.37 3.71
H 1.93 1.26 2.45
H -1.65 -0.02 0.28
H -1.68 1.13 -1.94
H 0.15 1.29 -1.87
H 0.39 -1.15 -1.72
H -1.94 -1.63 -3.26

16
COC(=O)[C@H]1C[C@@H]1S conformer 3, 0.092 eV
C -1.16 -2.45 1.31
O -1.22 -1.17 0.67
C -0.02 -0.61 0.43
O 1.03 -1.13 0.73
C -0.15 0.69 -0.25
C 0.91 1.74 0.05
C 0.93 1.03 -1.25
S 0.55 1.83 -2.80
H -0.62 -3.15 0.68
H -2.19 -2.75 1.43
H -0.66 -2.37 2.27
H -1.15 1.03 -0.46
H 0.58 2.76 0.07
H 1.66 1.46 0.78
H 1.69 0.27 -1.38
H -0.18 2.82 -2.28